## Calculated electron affinities of radicals (gas phase, 298.15 K, ±0.6 kcal/mol)

radical	anion	electron affinity (kcal/mol)
CN(C)c1cccc([N]CC=O)c1	CN(C)c1cccc([N-]CC=O)c1	45.6
CN(C)c1cccc(N[CH]C=O)c1	CN(C)c1cccc(N[CH-]C=O)c1	34.3
CN(C)c1cccc([N]CCN)c1	CN(C)c1cccc([N-]CCN)c1	41.0
CN(C)c1cccc(NCC[NH])c1	CN(C)c1cccc(NCC[NH-])c1	31.1
CN(C)c1cccc([N]CCc2ccccc2)c1	CN(C)c1cccc([N-]CCc2ccccc2)c1	39.8
CN(C)c1cccc([N]CF)c1	CN(C)c1cccc([N-]CF)c1	47.0
CN(C)c1cccc([N]CO)c1	CN(C)c1cccc([N-]CO)c1	42.6
CN(C)c1cccc(NC[O])c1	CN(C)c1cccc(NC[O-])c1	55.1
CN(C)c1cccc([N]CS(C)(=O)=O)c1	CN(C)c1cccc([N-]CS(C)(=O)=O)c1	53.2
CN(C)c1cccc(N[CH]S(C)(=O)=O)c1	CN(C)c1cccc(N[CH-]S(C)(=O)=O)c1	40.9
[CH2]S(=O)(=O)CNc1cccc(N(C)C)c1	[CH2-]S(=O)(=O)CNc1cccc(N(C)C)c1	55.4
C[N]c1cccc(-c2ccccc2)c1	C[N-]c1cccc(-c2ccccc2)c1	40.6